Electron affinities of radicals, computed (gas phase, 298.15 K, from a machine-learned potential, ±2 kJ/mol)

radical	anion	electron affinity (kJ/mol)
O=C([CH]Br)OCO	O=C([CH-]Br)OCO	228
CC(=O)N(C)[CH]C(=O)O	CC(=O)N(C)[CH-]C(=O)O	196
NCCC=C[O]	NCCC=C[O-]	190
[CH2]C(=O)c1ccnc(Cc2ccccc2)n1	[CH2-]C(=O)c1ccnc(Cc2ccccc2)n1	230
C=CC1=Nc2ccc(C(F)(F)F)cc2[N]1	C=Cc1nc2ccc(C(F)(F)F)cc2[n-]1	342
CCc1cc(C([O])=O)[nH]n1	CCc1cc(C(=O)[O-])[nH]n1	386
CCC1=N[N]C(C(=O)O)=C1	CCc1cc(C(=O)O)[n-]n1	332
C=CCOC(=O)[C](O)O	C=CCOC(=O)[C-](O)O	92
C=CCOC(=O)C([O])O	C=CCOC(=O)C([O-])O	272
CSCC([NH])Cc1ccccc1	CSCC([NH-])Cc1ccccc1	125
[CH2]C(=O)Nc1nc(Br)c[nH]1	[CH2-]C(=O)Nc1nc(Br)c[nH]1	236
CC(=O)NC1=NC(Br)=C[N]1	CC(=O)Nc1nc(Br)c[n-]1	282
[CH2]C(=O)CC(=N)C(=O)O	[CH2-]C(=O)CC(=N)C(=O)O	258
CC(=O)[CH]C(=N)C(=O)O	CC(=O)[CH-]C(=N)C(=O)O	303
CC(=O)CC(=N)C([O])=O	CC(=O)CC(=N)C(=O)[O-]	411